Conformers, calculated (isolated molecules, atoms numbered as in the SMILES, hydrogens last, from a machine-learned potential, ±0.4 kJ/mol)

C/C=C/C=C\C=C\Cl

{"conformer": "1", "shape": "C2-C3-C4-C5 -180°; C4-C5-C6-C7 -180°", "delta_e_kj_per_mol": 0.00}
{"conformer": "2", "shape": "C2-C3-C4-C5 42°; C4-C5-C6-C7 -173°", "delta_e_kj_per_mol": 12.87}
{"conformer": "3", "shape": "C2-C3-C4-C5 47°; C4-C5-C6-C7 45°", "delta_e_kj_per_mol": 32.68}

C/C=C/C=C/C=C\NC(C)=O

{"conformer": "1", "shape": "C2-C3-C4-C5 -180°; C4-C5-C6-C7 180°; C6-C7-N8-C9 -179°; C7-N8-C9-C10 178°", "delta_e_kj_per_mol": 0.00}
{"conformer": "2", "shape": "C2-C3-C4-C5 180°; C4-C5-C6-C7 180°; C6-C7-N8-C9 -180°; C7-N8-C9-C10 0°", "delta_e_kj_per_mol": 4.90}
{"conformer": "3", "shape": "C2-C3-C4-C5 -178°; C4-C5-C6-C7 37°; C6-C7-N8-C9 178°; C7-N8-C9-C10 -177°", "delta_e_kj_per_mol": 7.77}
{"conformer": "4", "shape": "C2-C3-C4-C5 32°; C4-C5-C6-C7 -177°; C6-C7-N8-C9 -179°; C7-N8-C9-C10 180°", "delta_e_kj_per_mol": 13.27}
{"conformer": "5", "shape": "C2-C3-C4-C5 -179°; C4-C5-C6-C7 35°; C6-C7-N8-C9 -180°; C7-N8-C9-C10 4°", "delta_e_kj_per_mol": 13.87}